**Enthalpies of homolysis of CC(=O)c1cc(O)no1, calculated (isolated molecules, 298.15 K, ±0.5 kcal/mol)**

bond,radicals formed,enthalpy of homolysis (kcal/mol)
C-C,[CH3] + O=[C]c1cc(O)no1,88.9
O-H,CC(=O)c1cc([O])no1 + [H],94.9
C-H,[CH2]C(=O)c1cc(O)no1 + [H],95.8
C-C,C[C]=O + Oc1c[c]on1,102.9
C-O,CC(=O)c1c[c]no1 + [OH],117.7
C-H,CC(=O)c1[c]c(O)no1 + [H],123.5